Computed positions (Å) and forces (eV/Å, ±0.009), a distorted molecule. Atoms in the order of the SMILES, hydrogens last

## NC(=O)[C@H]1N[C@@H]1F

Energy above the relaxed shape: 0.384 eV

atom	x (Å)	y (Å)	z (Å)	Fx (eV/Å)	Fy (eV/Å)	Fz (eV/Å)
N1	1.686	0.714	-0.918	-0.569	6.548	3.021
C2	0.681	-0.084	-0.696	-0.899	-1.866	-0.286
O3	0.686	-1.207	-1.168	-0.591	-0.789	0.001
C4	-0.460	0.390	0.142	0.086	0.142	0.021
N5	-1.727	-0.353	-0.005	0.041	0.022	0.008
C6	-0.951	-0.558	1.164	0.020	-0.001	-0.031
F7	-1.478	-0.064	2.310	-0.001	-0.002	0.000
H8	1.658	1.717	-0.464	0.128	-2.964	-1.375
H9	2.489	0.523	-1.404	1.774	-1.094	-1.346
H10	-0.577	1.448	0.326	-0.006	0.013	0.005
H11	-1.565	-1.120	-0.653	0.021	-0.020	-0.015
H12	-0.439	-1.497	1.322	-0.004	0.013	-0.004